Conformers, computed (gas phase, atoms numbered as in the SMILES, hydrogens last, ±0.004 eV)

**CN(C)C#CCC(=O)O**

| conformer | shape | relative energy (eV) |
| --- | --- | --- |
| 1 | C5-C6-C7-O8 2°; C6-C7-O9-H18 -180° | 0.000 |
| 2 | C5-C6-C7-O8 -179°; C6-C7-O9-H18 0° | 0.002 |
| 3 | C5-C6-C7-O8 -1°; C6-C7-O9-H18 180° | 0.007 |
| 4 | C5-C6-C7-O8 3°; C6-C7-O9-H18 -179° | 0.013 |
| 5 | C5-C6-C7-O8 116°; C6-C7-O9-H18 179° | 0.016 |

**C#CCC[C@@H](C(C)=O)C(=O)O**

| conformer | shape | relative energy (eV) |
| --- | --- | --- |
| 1 | C2-C3-C4-C5 56°; C3-C4-C5-C6 64°; C4-C5-C6-C7 -161°; C4-C5-C9-O10 -121°; C5-C9-O11-H21 -180° | 0.000 |
| 2 | C2-C3-C4-C5 -66°; C3-C4-C5-C6 161°; C4-C5-C6-C7 -89°; C4-C5-C9-O10 85°; C5-C9-O11-H21 -10°; hydrogen bond O11-H···O8 1.75 Å | 0.003 |
| 3 | C2-C3-C4-C5 58°; C3-C4-C5-C6 59°; C4-C5-C6-C7 -108°; C4-C5-C9-O10 94°; C5-C9-O11-H21 -9°; hydrogen bond O11-H···O8 1.81 Å | 0.013 |
| 4 | C2-C3-C4-C5 60°; C3-C4-C5-C6 -77°; C4-C5-C6-C7 -47°; C4-C5-C9-O10 42°; C5-C9-O11-H21 2°; hydrogen bond O11-H···O8 1.67 Å | 0.014 |
| 5 | C2-C3-C4-C5 -58°; C3-C4-C5-C6 173°; C4-C5-C6-C7 92°; C4-C5-C9-O10 -19°; C5-C9-O11-H21 179° | 0.024 |

**CCN1c2nnsc2C[C@@H]2CCCC[C@@H]21**

| conformer | shape | relative energy (eV) |
| --- | --- | --- |
| 1 | C1-C2-N3-C4 101°; C9 on C10 equatorial; N3 on C15 axial | 0.000 |
| 2 | C1-C2-N3-C4 -167°; C9 on C10 axial; N3 on C15 equatorial | 0.004 |
| 3 | C1-C2-N3-C4 -86°; C9 on C10 axial; N3 on C15 equatorial | 0.017 |
| 4 | C1-C2-N3-C4 68° | 0.255 |
| 5 | C1-C2-N3-C4 81° | 0.289 |

**CCN1c2nnsc2C[C@@H]2CCCC[C@H]21**

| conformer | shape | relative energy (eV) |
| --- | --- | --- |
| 1 | C1-C2-N3-C4 76°; C9 on C10 equatorial; N3 on C15 equatorial | 0.000 |
| 2 | C1-C2-N3-C4 -104°; C9 on C10 equatorial; N3 on C15 equatorial | 0.039 |
| 3 | C1-C2-N3-C4 70° | 0.298 |
| 4 | C1-C2-N3-C4 -91° | 0.341 |

**C=C/C=C/C(=O)C1CCC1**

| conformer | shape | relative energy (eV) |
| --- | --- | --- |
| 1 | C1-C2-C3-C4 -179°; C3-C4-C5-O6 -178°; C4-C5-C7-C8 -76° | 0.000 |
| 2 | C1-C2-C3-C4 -180°; C3-C4-C5-O6 3°; C4-C5-C7-C8 -70° | 0.015 |
| 3 | C1-C2-C3-C4 -180°; C3-C4-C5-O6 3°; C4-C5-C7-C8 -79° | 0.024 |
| 4 | C1-C2-C3-C4 180°; C3-C4-C5-O6 0°; C4-C5-C7-C8 -52° | 0.073 |
| 5 | C1-C2-C3-C4 -180°; C3-C4-C5-O6 0°; C4-C5-C7-C8 -51° | 0.111 |

**C=C/C=C\C(=O)C1CCC1**

| conformer | shape | relative energy (eV) |
| --- | --- | --- |
| 1 | C1-C2-C3-C4 180°; C3-C4-C5-O6 3°; C4-C5-C7-C8 -71° | 0.000 |
| 2 | C1-C2-C3-C4 179°; C3-C4-C5-O6 4°; C4-C5-C7-C8 -78° | 0.011 |
| 3 | C1-C2-C3-C4 -180°; C3-C4-C5-O6 -173°; C4-C5-C7-C8 71° | 0.094 |
| 4 | C1-C2-C3-C4 180°; C3-C4-C5-O6 0°; C4-C5-C7-C8 51° | 0.104 |
| 5 | C1-C2-C3-C4 -42°; C3-C4-C5-O6 141°; C4-C5-C7-C8 134° | 0.205 |